# Isomers, computed (gas phase, 298.15 K)

## C6H12N2O2 (±0.2 kcal/mol)

isomer,relative enthalpy (kcal/mol)
CC(=O)N[C@@H]1CC[C@@]1(N)O,0.0
CC(=O)N[C@@H]1CC[C@]1(N)O,1.9

## C6H6N2S (±0.4 kcal/mol)

isomer,relative enthalpy (kcal/mol)
CCc1nc(C#N)cs1,0.0
CCc1csc(C#N)n1,2.8
C=Cc1nccc(S)n1,6.0
C=Cc1ccnc(S)n1,6.4
C=CSc1cnccn1,19.6
C=Cc1ccc(S)nn1,30.6
C#Cc1csc(CN)n1,37.7
C#Cc1nc(CN)cs1,38.4

## C16H16O (±0.7 kcal/mol)

isomer,relative enthalpy (kcal/mol)
C=CCc1ccc(-c2ccc(OC)cc2)cc1,0.0
c1ccc(COc2cccc(C3CC3)c2)cc1,7.1

## C8H15BrO3S (±0.2 kcal/mol)

isomer,relative enthalpy (kcal/mol)
C[C@@H](CBr)[C@H]1CC[C@@H]1S(=O)(=O)CO,0.0
C[C@@H](CBr)[C@@H]1CC[C@H]1S(=O)(=O)CO,0.7
C[C@@H](CBr)[C@@H]1CC[C@@H]1S(=O)(=O)CO,2.9
C[C@@H](CBr)[C@H]1CC[C@H]1S(=O)(=O)CO,3.9

## C4H5NO2 (±0.17 kcal/mol)

isomer,relative enthalpy (kcal/mol)
C=C/C=C\ON=O,0.0
C=C/C=C/ON=O,0.1

## C9H17NO2 (±0.5 kcal/mol)

isomer,relative enthalpy (kcal/mol)
CCCC(=O)N(C)CCC(C)=O,0.0
C=C(C)CN(C)C(=O)CCCO,15.8
COCN(C)C(=O)CC1CCC1,32.5

## C12H18ClNO3 (±0.3 kcal/mol)

isomer,relative enthalpy (kcal/mol)
O=C(CCl)[C@@H]1CC[C@@H]2CC[C@@H]([N+](=O)[O-])[C@@H]2CC1,0.0
O=C(CCl)[C@@H]1CC[C@H]2CC[C@@H]([N+](=O)[O-])[C@@H]2CC1,0.5
O=C(CCl)[C@@H]1CC[C@@H]2CC[C@@H]([N+](=O)[O-])[C@H]2CC1,0.7
O=C(CCl)[C@@H]1CC[C@@H]2CC[C@H]([N+](=O)[O-])[C@@H]2CC1,3.3

## C12H18FNO3S2 (±0.3 kcal/mol)

isomer,relative enthalpy (kcal/mol)
O=C(O)[C@@H]1SCS[C@@]2(O)C[C@@H](F)[C@H]3CCC[C@@H]3N[C@H]12,0.0
O=C(O)[C@@H]1SCS[C@@]2(O)C[C@H](F)[C@H]3CCC[C@H]3N[C@@H]12,2.7
O=C(O)[C@@H]1SCS[C@@]2(O)C[C@@H](F)[C@@H]3CCC[C@H]3N[C@@H]12,3.6
O=C(O)[C@@H]1SCS[C@@]2(O)C[C@H](F)[C@@H]3CCC[C@H]3N[C@H]12,3.9